**Geometry, computed (gas phase, Å, at the energy minimum)**

24
C9H8N4O2S
H -0.90 0.51 -2.61
H -0.48 1.20 0.91
H 3.61 -0.18 -1.52
N -0.91 0.34 -1.62
H -4.24 -0.31 0.48
H 1.39 -0.33 -2.64
C 1.64 0.91 1.02
C -3.27 -1.30 2.06
H -1.35 -0.78 0.56
C 1.47 0.02 -1.62
C -3.45 -1.04 0.63
C 2.77 0.53 0.32
O 5.06 0.27 0.33
C 0.31 0.39 -0.93
S -3.47 0.06 -2.16
C 0.40 0.85 0.39
C -2.15 -0.05 -1.17
N -2.21 -0.52 0.09
H 1.73 1.26 2.03
H -3.75 -1.96 0.13
C 2.71 0.10 -1.00
N 4.08 0.59 0.98
N -3.10 -1.51 3.18
O 4.10 0.96 2.14
SMILES: N#CCNC(=S)Nc1ccc([N+](=O)[O-])cc1